Conformers (computed, gas phase, atoms numbered as in the SMILES, hydrogens last, from a machine-learned potential, ±0.1 kcal/mol)

**C[S@@](=O)/C(=C/c1ccc(C(F)(F)F)cc1)C1CC1**

conformer: shape | relative energy (kcal/mol)
1: C1-S2-C4-C5 -117°; C4-C5-C6-C7 153°; C8-C9-C10-F11 -5°; S2-C4-C16-C17 54° | 0.00
2: C1-S2-C4-C5 -117°; C4-C5-C6-C7 153°; C8-C9-C10-F11 -175°; S2-C4-C16-C17 54° | 0.03
3: C1-S2-C4-C5 -107°; C4-C5-C6-C7 -156°; C8-C9-C10-F11 157°; S2-C4-C16-C17 12° | 0.71
4: C1-S2-C4-C5 -112°; C4-C5-C6-C7 41°; C8-C9-C10-F11 -147°; S2-C4-C16-C17 -154° | 1.76

**OCCc1cc(C(F)F)no1**

1: H12-O1-C2-C3 66°; O1-C2-C3-C4 -64°; C2-C3-C4-C5 101°; C5-C6-C7-F8 -60° | 0.00
2: H12-O1-C2-C3 172°; O1-C2-C3-C4 -67°; C2-C3-C4-C5 82°; C5-C6-C7-F8 -60° | 0.69
3: H12-O1-C2-C3 -178°; O1-C2-C3-C4 179°; C2-C3-C4-C5 109°; C5-C6-C7-F8 57° | 0.74
4: H12-O1-C2-C3 -69°; O1-C2-C3-C4 -62°; C2-C3-C4-C5 19°; C5-C6-C7-F8 -57° | 0.85
5: H12-O1-C2-C3 71°; O1-C2-C3-C4 178°; C2-C3-C4-C5 106°; C5-C6-C7-F8 -60° | 1.25

**C[S@@](=O)[C@@H](C=O)/C=C/Cl**

1: C1-S2-C4-C5 -65°; S2-C4-C5-O6 106°; S2-C4-C7-C8 79° | 0.00
2: C1-S2-C4-C5 -59°; S2-C4-C5-O6 111°; S2-C4-C7-C8 -110° | 1.26
3: C1-S2-C4-C5 175°; S2-C4-C5-O6 -108°; S2-C4-C7-C8 126° | 1.33
4: C1-S2-C4-C5 179°; S2-C4-C5-O6 -93°; S2-C4-C7-C8 -62° | 1.36
5: C1-S2-C4-C5 74°; S2-C4-C5-O6 -87°; S2-C4-C7-C8 84° | 1.42

**C[S@@](=O)[C@H](C=O)/C=C\Cl**

1: C1-S2-C4-C5 -164°; S2-C4-C5-O6 -116°; S2-C4-C7-C8 -105° | 0.00
2: C1-S2-C4-C5 -63°; S2-C4-C5-O6 97°; S2-C4-C7-C8 -110° | 0.59
3: C1-S2-C4-C5 75°; S2-C4-C5-O6 -99°; S2-C4-C7-C8 -92° | 1.29
4: C1-S2-C4-C5 70°; S2-C4-C5-O6 2°; S2-C4-C7-C8 105° | 2.00
5: C1-S2-C4-C5 -167°; S2-C4-C5-O6 -149°; S2-C4-C7-C8 68° | 3.17

**N[C@@H](c1c(O)n[nH]c1B(O)OC(=O)O)S(=O)(=O)NC(=O)O**

1: H22-N1-C2-C3 -177°; N1-C2-C3-C4 34°; C3-C4-O5-H25 177°; N7-C8-B9-O10 11°; C8-B9-O10-H27 179°; hydrogen bond O10-H···O13 1.88 Å | 0.00
2: H22-N1-C2-C3 90°; N1-C2-C3-C4 49°; C3-C4-O5-H25 44°; N7-C8-B9-O10 -174°; C8-B9-O10-H27 -179°; hydrogen bond O5-H···O16 1.89 Å; hydrogen bond O10-H···O13 1.91 Å | 0.38
3: H22-N1-C2-C3 179°; N1-C2-C3-C4 46°; C3-C4-O5-H25 180°; N7-C8-B9-O10 -137°; C8-B9-O10-H27 -175°; hydrogen bond O21-H···O13 1.92 Å | 3.22
4: H22-N1-C2-C3 -55°; N1-C2-C3-C4 38°; C3-C4-O5-H25 176°; N7-C8-B9-O10 -3°; C8-B9-O10-H27 178° | 5.38
5: H22-N1-C2-C3 62°; N1-C2-C3-C4 36°; C3-C4-O5-H25 -179°; N7-C8-B9-O10 -158°; C8-B9-O10-H27 -174°; hydrogen bond N1-H···O20 2.26 Å; hydrogen bond N7-H···O13 1.94 Å | 7.57

**O[C@@H](OCc1ccccc1)[C@@H](S)c1ncns1**

1: H18-O1-C2-O3 -74°; O1-C2-O3-C4 -66°; C2-O3-C4-C5 -172°; O3-C4-C5-C6 39°; O1-C2-C11-S12 174°; hydrogen bond O1-H···N14 2.00 Å | 0.00
2: H18-O1-C2-O3 -75°; O1-C2-O3-C4 -60°; C2-O3-C4-C5 -62°; O3-C4-C5-C6 110°; O1-C2-C11-S12 -55° | 1.80
3: H18-O1-C2-O3 65°; O1-C2-O3-C4 -104°; C2-O3-C4-C5 63°; O3-C4-C5-C6 57°; O1-C2-C11-S12 62° | 3.36
4: H18-O1-C2-O3 -70°; O1-C2-O3-C4 -61°; C2-O3-C4-C5 -174°; O3-C4-C5-C6 -78°; O1-C2-C11-S12 -54° | 3.42
5: H18-O1-C2-O3 -71°; O1-C2-O3-C4 -61°; C2-O3-C4-C5 -170°; O3-C4-C5-C6 51°; O1-C2-C11-S12 -54° | 3.46